Computed tautomeric equilibria (gas phase, 298.15 K, from a machine-learned potential, ±0.016 eV):

tautomer A,tautomer B,ΔH (A to B) (eV),ΔG (A to B) (eV)
NCCC=C[N+](=O)[O-],NCCC=C=[N+]([O-])O,1.674,1.643